# Conformers of c1cc2c([nH]1)[C@@H]1SCCC[C@@H]1OCC2, computed (isolated molecules, atoms numbered as in the SMILES, hydrogens last, machine-learned potential, ±0.1 kcal/mol)

conformer	shape	energy above the lowest (kcal/mol)
1	C4 on C6 equatorial; O12 on C11 axial	0.00
2	differs in other angles	2.16
3	differs in other angles	2.95
4	differs in other angles	3.26
5	differs in other angles	4.90